A distorted molecule, calculated positions (Å) and forces (kcal/mol/Å, ±0.2). Atoms in the order of the SMILES, hydrogens last

N#CCC(=S)Cc1cccs1

Energy above the relaxed shape: 24.8 kcal/mol

atom,x (Å),y (Å),z (Å),Fx (kcal/mol/Å),Fy (kcal/mol/Å),Fz (kcal/mol/Å)
N1,-1.506,1.207,-2.586,0.9,-0.2,0.3
C2,-0.423,1.000,-2.234,-1.4,0.2,-0.4
C3,0.932,0.691,-1.780,0.5,-0.1,0.5
C4,1.109,-0.783,-1.462,0.8,-0.2,-0.5
S5,2.421,-1.587,-1.958,-0.6,0.3,0.2
C6,0.024,-1.409,-0.619,0.6,0.1,0.3
C7,-0.179,-0.653,0.661,-1.3,0.1,-0.5
C8,-1.223,0.161,1.003,1.2,-0.7,-0.3
C9,-1.059,0.763,2.281,-1.5,4.3,6.3
C10,0.112,0.399,2.880,36.5,27.9,92.4
S11,1.015,-0.677,1.901,3.4,0.0,3.7
H12,1.117,1.264,-0.866,0.0,-0.2,-0.4
H13,1.655,0.996,-2.531,0.0,0.1,0.1
H14,-0.913,-1.376,-1.181,-0.1,0.0,0.1
H15,0.280,-2.450,-0.439,-0.1,-0.1,0.0
H16,-2.072,0.325,0.354,0.5,0.2,0.7
H17,-1.775,1.433,2.733,0.2,-0.5,-0.4
H18,0.598,0.782,4.135,-39.6,-31.3,-102.4